Reaction enthalpies from bond strengths, computed (isolated molecules, 298.15 K, bond dissociation enthalpies in kJ/mol, machine-learned potential, ±2 kJ/mol)

CCN1CCC(OC)CC1=O + N (ammonia) -> CN (methylamine) + CCN1CCC(O)CC1=O; broken C-O in CCN1CCC(OC)CC1=O 354.6, N-H in N (ammonia) 448.6; formed C-N in CN (methylamine) 352.4, O-H in CCN1CCC(O)CC1=O 446.9; ΔH 803.2 - 799.3 = 3.9 kJ/mol

COc1cccc(C(=O)CC2CC2)c1 + Br (hydrogen bromide) -> O=C(CC1CC1)c1cccc(Br)c1 + CO (methanol); broken C-O in COc1cccc(C(=O)CC2CC2)c1 428.8, Br-H in Br (hydrogen bromide) 364.7; formed C-Br in O=C(CC1CC1)c1cccc(Br)c1 341.9, O-H in CO (methanol) 438.1; ΔH 793.5 - 780.0 = 13.5 kJ/mol